Distorted molecules: calculated positions (Å) and forces (kJ/mol/Å, ±0.9); atoms in the order of the SMILES, hydrogens last

C=C[C@@H](OC/C=C/[SiH3])[S@@](C)=O:

Energy above the relaxed shape: 150.4 kJ/mol

25
positions, forces
C -0.722 -2.724 -0.692 -437.7 102.7 104.8
C -1.881 -1.973 -0.202 718.3 -175.9 -182.9
C -1.609 -0.660 0.397 -25.5 -58.1 -198.9
O -0.293 -0.303 0.481 82.4 -4.7 -45.2
C -0.034 0.537 1.575 86.6 183.0 -38.0
C 1.387 1.057 1.507 43.2 -112.2 -350.7
C 2.223 0.786 0.435 11.4 222.3 360.3
Si 3.947 1.498 0.374 -121.1 45.2 293.7
S -2.636 0.624 -0.429 -131.7 76.4 -98.9
C -1.910 0.441 -2.056 276.3 115.5 123.8
O -4.075 0.152 -0.560 153.8 7.9 42.6
H -0.949 -3.695 -1.174 35.9 70.0 32.4
H 0.311 -2.416 -0.561 -40.3 11.7 6.8
H -2.851 -2.257 -0.372 -204.6 -72.8 -29.6
H -1.996 -0.666 1.322 -172.7 12.2 344.5
H -0.041 0.039 2.527 -87.5 -56.0 49.4
H -0.731 1.424 1.526 51.3 -84.9 44.9
H 1.692 1.718 2.258 34.0 73.0 111.9
H 1.871 0.179 -0.298 -102.3 -167.3 -198.0
H 4.220 2.292 -0.723 21.4 116.2 -168.6
H 4.126 2.360 1.672 -18.8 -64.1 -106.9
H 4.927 0.492 0.426 97.1 -111.4 -0.8
H -0.775 0.500 -1.969 -125.9 0.8 18.6
H -2.187 1.205 -2.733 -67.4 81.0 -34.4
H -2.113 -0.493 -2.431 -76.1 -210.2 -80.8

Bond to hydrogen, length, relaxed length, force on H away from its neighbour:
C1–H12 1.108 1.080 -82.8
C1–H13 1.086 1.079 -34.2
C2–H14 1.025 1.083 218.7
C3–H15 1.003 1.097 384.4
C5–H16 1.074 1.096 70.3
C5–H17 1.129 1.096 -100.3
C6–H18 1.046 1.086 136.4
C7–H19 1.015 1.086 278.6
Si8–H20 1.381 1.477 204.9
Si8–H21 1.568 1.476 -125.8
Si8–H22 1.405 1.477 147.4
C10–H23 1.140 1.090 -123.9
C10–H24 1.058 1.087 98.2
C10–H25 1.027 1.087 235.8

FC(F)(F)OCO[SiH2]c1ccncc1:

Energy above the relaxed shape: 673.0 kJ/mol

22
positions, forces
F -0.355 -1.962 -3.933 -154.2 177.5 115.0
C -1.080 -1.462 -2.836 969.3 -1460.2 487.2
F -1.937 -0.759 -3.044 -803.0 750.2 -256.8
F -1.750 -2.885 -2.345 104.9 317.3 -118.9
O -0.166 -1.292 -1.758 -320.0 256.6 -404.1
C 0.255 0.174 -2.151 557.5 -391.9 835.5
O -0.432 1.116 -1.584 -256.4 255.8 -31.7
Si -1.090 1.372 -0.042 -443.5 -219.6 -255.8
C -0.069 0.750 1.277 -56.3 -193.3 -89.8
C 0.776 1.677 1.725 574.4 -9.4 456.7
C 1.790 1.137 2.691 -349.4 -190.5 -109.3
N 1.855 -0.152 3.276 253.6 516.6 31.3
C 1.044 -0.942 2.775 -567.1 -347.4 -562.5
C 0.110 -0.601 1.671 -105.6 11.9 28.4
H 1.183 0.002 -1.288 -105.7 71.3 -291.8
H 0.668 0.080 -3.093 -11.3 92.0 -221.9
H -2.496 0.258 -0.051 203.9 183.8 0.6
H -1.670 2.795 -0.107 93.0 -93.0 28.7
H 0.940 2.748 1.527 -68.8 -65.7 -25.5
H 2.397 1.776 3.159 240.6 240.1 136.5
H 0.906 -2.016 2.878 94.3 -1.6 130.6
H -0.614 -1.355 1.169 149.8 99.2 117.3

Bond to hydrogen, length, relaxed length, force on H away from its neighbour:
C6–H15 1.279 1.088 -283.2
C6–H16 1.033 1.087 189.5
Si8–H17 1.794 1.472 -274.0
Si8–H18 1.538 1.470 -122.3
C10–H19 1.101 1.083 -69.5
C11–H20 0.998 1.082 364.1
C13–H21 1.088 1.082 2.0
C14–H22 1.160 1.082 -208.8

COc1ccc(C[C@@H](O)[C@H](O)S)cc1:

Energy above the relaxed shape: 16.1 kJ/mol

28
positions, forces
C -1.310 1.882 -4.065 0.9 1.0 -1.3
O -0.418 0.814 -3.814 -0.6 0.2 -0.3
C -0.004 0.648 -2.530 0.4 -5.5 -9.8
C 0.868 -0.420 -2.307 69.0 -143.3 -192.5
C 1.346 -0.667 -1.032 3.3 -5.9 -5.8
C 0.972 0.134 0.051 -0.5 0.7 -0.4
C 1.468 -0.167 1.438 2.6 -2.1 -1.1
C 0.701 -1.301 2.104 0.3 1.1 2.2
O 1.311 -1.512 3.371 -0.2 -1.1 0.4
C -0.772 -0.952 2.314 -0.3 -0.2 1.4
O -0.921 0.112 3.204 2.6 -1.2 2.0
S -1.591 -2.488 2.915 -0.4 0.3 -0.3
C 0.102 1.190 -0.188 -0.6 0.9 0.4
C -0.390 1.457 -1.466 3.2 -3.1 -1.1
H -2.236 1.764 -3.501 -1.7 -0.1 0.9
H -0.855 2.843 -3.817 0.1 0.4 0.2
H -1.526 1.849 -5.127 0.4 -0.2 0.5
H 1.189 -1.095 -3.230 -73.8 154.9 208.7
H 2.029 -1.493 -0.875 -0.2 0.5 0.7
H 2.519 -0.459 1.414 -1.4 0.5 0.0
H 1.388 0.717 2.070 -0.1 1.4 0.4
H 0.768 -2.202 1.486 -0.5 -1.2 -1.2
H 0.868 -2.256 3.791 0.5 1.5 -0.7
H -1.240 -0.659 1.379 -0.7 0.4 -1.1
H -0.297 -0.050 3.924 -2.2 0.6 -2.1
H -2.672 -1.860 3.387 0.1 -0.6 -0.2
H -0.205 1.822 0.635 0.4 -0.5 0.3
H -1.060 2.289 -1.612 -0.6 0.6 -0.4

Bond to hydrogen, length, relaxed length, force on H away from its neighbour:
C1–H15 1.091 1.091 1.9
C1–H16 1.092 1.092 0.4
C1–H17 1.084 1.084 -0.6
C4–H18 1.188 1.080 -270.2
C5–H19 1.083 1.083 -0.4
C7–H20 1.091 1.091 -1.5
C7–H21 1.090 1.090 1.4
C8–H22 1.095 1.095 1.6
O9–H23 0.962 0.962 -1.7
C10–H24 1.086 1.086 1.4
O11–H25 0.966 0.966 -3.1
S12–H26 1.336 1.336 -0.4
C13–H27 1.082 1.082 -0.2
C14–H28 1.078 1.078 0.9

CC(C)/N=C/C=C/CC#N:

Energy above the relaxed shape: 490.4 kJ/mol

22
positions, forces
C 0.137 3.063 -0.837 848.3 156.1 -371.3
C 0.492 1.813 -1.348 1.5 -699.8 -304.5
C 1.797 1.564 -2.236 -138.6 172.4 108.2
N 0.503 0.730 -0.319 403.3 431.3 106.5
C -0.305 -0.152 -0.205 -277.6 -357.6 48.6
C -0.456 -1.206 0.838 1266.4 1017.4 195.9
C -1.313 -2.010 0.958 -877.4 -1004.3 118.5
C -1.502 -3.140 1.989 625.5 370.2 115.4
C -0.294 -2.845 3.123 -1258.7 -188.1 -1178.9
N 0.467 -2.835 3.868 1000.3 46.9 973.7
H -0.601 3.137 -0.302 -799.1 58.7 481.6
H 0.974 3.203 -0.219 114.5 131.5 139.5
H 0.262 3.736 -1.650 -50.5 102.0 -37.2
H -0.258 1.531 -2.074 -81.6 -43.0 -41.2
H 1.909 0.545 -2.519 -83.1 -81.7 -70.2
H 2.664 1.636 -1.631 99.0 102.3 55.4
H 1.751 2.270 -3.089 42.9 -55.3 43.6
H -1.037 -0.308 -0.913 -214.8 -4.0 -212.9
H 0.437 -1.018 1.681 -229.3 -82.2 -191.5
H -2.012 -2.168 0.181 -97.1 26.2 -94.7
H -2.352 -3.056 2.493 -353.5 55.8 204.3
H -1.419 -4.119 1.656 59.7 -154.7 -89.2

Bond to hydrogen, length, relaxed length, force on H away from its neighbour:
C1–H11 0.915 1.088 931.3
C1–H12 1.050 1.090 190.9
C1–H13 1.063 1.090 87.1
C2–H14 1.081 1.099 95.5
C3–H15 1.063 1.089 88.2
C3–H16 1.060 1.089 119.6
C3–H17 1.108 1.088 -70.6
C5–H18 1.030 1.097 299.5
C6–H19 1.242 1.083 -307.2
C7–H20 1.057 1.084 129.9
C8–H21 0.992 1.091 411.5
C8–H22 1.037 1.092 179.4